# Geometry (computed, isolated molecules, Å, at the energy minimum)

28
C10H16O2
C 0.4865 -1.3849 -3.9131
H -2.0185 1.4030 3.6163
H 0.2454 0.6815 -1.4718
C 2.0351 -0.3254 -0.9276
H -1.9500 -0.7693 2.7548
H -1.0847 -2.1318 0.3062
C -1.6419 -0.0803 0.1262
H 1.9884 1.6386 -0.1729
H 1.5931 0.3670 -3.5703
O -1.3175 -0.5400 3.4410
H 0.3408 0.7767 1.7884
C -1.6190 0.9876 0.9321
C -0.6210 -1.1763 0.0624
H 3.4831 0.6418 0.2629
C -0.6007 1.2856 1.9898
H -0.4016 2.3592 2.0145
H 0.1942 -1.0118 0.7682
C 0.9660 -0.4087 -3.1468
H 2.5752 -1.2636 -0.9924
H -2.4446 1.6886 0.8595
C -1.1031 0.8570 3.3663
H -0.3574 1.0867 4.1242
H -2.4574 -0.1795 -0.5819
C 0.7278 -0.2845 -1.6710
H 0.7093 -1.4151 -4.9695
H -0.1346 -2.1630 -3.4960
C 2.5288 0.7025 -0.2403
O -0.1215 -1.3413 -1.2591

Structure: C=CC(C=C)OC/C=C\CCO